# Computed electron affinities of radicals (gas phase, 298.15 K, from a machine-learned potential, ±2 kJ/mol)

| radical | anion | electron affinity (kJ/mol) |
| --- | --- | --- |
| O=C(O)[C]1CC(c2ccccc2)CO1 | O=C(O)[C-]1CC(c2ccccc2)CO1 | 124.7 |
| COC(=O)[C]1CCC(O)C1 | COC(=O)[C-]1CCC(O)C1 | 153.5 |
| [NH]CNC(=O)OCCO | [NH-]CNC(=O)OCCO | 160.1 |
| NCNC(=O)OCC[O] | NCNC(=O)OCC[O-] | 199.7 |
| C=CC(OC(=O)CC=O)c1ccc([NH])cc1 | C=CC(OC(=O)CC=O)c1ccc([NH-])cc1 | 201.7 |
| COC(=O)C1CCC([O])C1 | COC(=O)C1CCC([O-])C1 | 206.8 |
| [CH2]S(=O)(=O)c1cnc(C2CC2)cn1 | [CH2-]S(=O)(=O)c1cnc(C2CC2)cn1 | 244.5 |
| C=CC(OC(=O)[CH]C=O)c1ccc(N)cc1 | C=CC(OC(=O)[CH-]C=O)c1ccc(N)cc1 | 284.1 |
| NC[N]C(=O)OCCO | NC[N-]C(=O)OCCO | 296.0 |
| [O]C(=O)C1CC(c2ccccc2)CO1 | O=C([O-])C1CC(c2ccccc2)CO1 | 355.3 |